Calculated vibrations of COC[C@H](N)CS(C)(=O)=O, C5H13NO3S (isolated molecules, harmonic)

Vibrational wavenumbers, cm⁻¹: 38, 72, 81, 118, 163, 188, 205, 236, 260, 290, 303, 313, 358, 433, 458, 482, 491, 550, 714, 795, 867, 890, 935, 970, 982, 997, 1033, 1091, 1134, 1168, 1175, 1188, 1200, 1230, 1248, 1267, 1299, 1353, 1367, 1386, 1399, 1434, 1448, 1462, 1466, 1483, 1501, 1513, 1529, 1672, 2964, 3002, 3040, 3053, 3060, 3062, 3065, 3124, 3146, 3170, 3178, 3491, 3576
Zero-point energy: 5.280 eV
Entropy at 298.15 K (vibrations below 60 cm^-1 counted as 60): 454.3 J/(mol K)
Rotational constants (GHz): 1.979, 0.620, 0.539